Reaction energies, calculated (gas phase, 298.15 K, ±0.6 kcal/mol):

reaction: ΔH (kcal/mol); ΔG (kcal/mol)
- C=Cc1ccc(C)s1 + water, O = Cc1ccc(C(C)O)s1: -8.6; 2.5
- C=Cc1ccc(C)s1 + chlorine, ClCl = C=Cc1cc(Cl)c(C)s1 + hydrogen chloride, Cl: -28.5; -28.4
- C=Cc1ccc(C)s1 + hydrogen bromide, Br = Cc1ccc(C(C)Br)s1: -15.1; -4.4
- C=Cc1ccc(C)s1 + hydrogen chloride, Cl = Cc1ccc(CCCl)s1: -11.4; -1.3
- C=Cc1ccc(C)s1 + hydrogen chloride, Cl = Cc1ccc(C(C)Cl)s1: -12.7; -2.1
- C=Cc1ccc(C)s1 + hydrogen bromide, Br = Cc1ccc(CCBr)s1: -13.7; -3.5
- C=Cc1ccc(C)s1 + 1,3-butadiene, C=CC=C = Cc1ccc(C2CC=CCC2)s1: -36.7; -22.0
- C=Cc1ccc(C)s1 + methane, C = ethylene, C=C + Cc1ccc(C)s1: 8.2; 7.4